## Reaction enthalpies from bond strengths (computed, gas phase, 298.15 K, bond dissociation enthalpies in kcal/mol, from a machine-learned potential, ±0.5 kcal/mol)

CN(C)CNC(=O)C(N)C#N + C -> CC(N)C#N + CN(C)CNC=O: ΔH 6.4 kcal/mol
  broken: C-C in CN(C)CNC(=O)C(N)C#N 69.6, C-H in C 104.7
  formed: C-C in CC(N)C#N 74.8, C-H in CN(C)CNC=O 93.1

NCCC(O)O + CCl -> CC(N)CC(O)O + Cl: ΔH -10.6 kcal/mol
  broken: C-H in NCCC(O)O 93.3, C-Cl in CCl 83.6
  formed: C-C in CC(N)CC(O)O 84.5, H-Cl in Cl 103.0